Computed forces (±0.9 kJ/mol/Å), one bond to hydrogen stretched or pressed. Atoms in the order of the SMILES, hydrogens last

molecule,bond,relaxed length (Å),length (Å),"force on H, away from its neighbour (kJ/mol/Å)",energy above the relaxed shape (kJ/mol)
CN(Cc1ccccc1)C(=O)Cc1cccs1,C5–H23,1.083,0.997,374.2,14.9
CC(=O)NCC(=N)C(C)C,C5–H16,1.092,0.961,604.7,34.7
N#CCC[SiH2]O,Si5–H11,1.469,1.293,482.5,37.3
NC(=O)/C=C/[C@@H](O)[C@@H]1CO1,C5–H14,1.085,1.410,-458.2,100.5